Tautomers, calculated (isolated molecules, 298.15 K, machine-learned potential, ±1.7 kJ/mol):

tautomer A,tautomer B,ΔH (A to B) (kJ/mol),ΔG (A to B) (kJ/mol)
NC(=S)Nc1cccs1,N=C(S)Nc1cccs1,51.3,51.4
NC(=S)Nc1cccs1,NC(S)=Nc1cccs1,32.9,34.3
NC(=S)Nc1cccs1,N=C(S)N=C1CC=CS1,96.4,96.5
NC(=S)Nc1cccs1,NC(=S)N=C1CC=CS1,41.0,43.7
COCCC(C)C(C)=O,COCCC(C)=C(C)O,36.3,35.1
COCCC(C)C(C)=O,C=C(O)C(C)CCOC,46.3,50.0